Distorted molecules: calculated positions (bohr), displacements from the relaxed shape (bohr), forces (hartree/bohr, ±0.00018) and work on the way back, half of force times distance (hartree); atoms in the order of the SMILES, hydrogens last

**C/C(Cl)=C\c1ccncc1**

atom x y z dx dy dz Fx Fy Fz work
C1 -0.161 0.540 4.782 0.000 0.000 0.000 -0.0023 0.0053 0.0241 0.0000
C2 1.848 -0.972 3.512 0.000 0.000 0.000 -0.0347 0.0338 0.1524 0.0000
Cl3 4.022 -2.272 5.610 0.000 0.000 0.000 -0.0023 -0.0004 -0.0129 0.0000
C4 1.701 -1.063 1.213 -0.502 0.307 0.172 0.1754 -0.1065 -0.1372 0.0722
C5 0.554 -0.467 -1.003 0.000 0.000 0.000 -0.0689 0.0342 -0.0351 0.0000
C6 -2.078 -0.533 -0.884 0.000 0.000 0.000 -0.0135 0.0028 -0.0168 0.0000
C7 -3.478 0.329 -2.932 0.000 0.000 0.000 -0.0027 -0.0034 -0.0014 0.0000
N8 -2.462 1.225 -5.060 0.000 0.000 0.000 -0.0007 0.0011 0.0008 0.0000
C9 0.060 1.255 -5.177 0.000 0.000 0.000 0.0001 -0.0030 0.0023 0.0000
C10 1.624 0.432 -3.240 0.000 0.000 0.000 0.0075 -0.0015 0.0022 0.0000
H11 -1.231 1.637 3.415 0.000 0.000 0.000 0.0003 -0.0003 0.0001 0.0000
H12 0.704 1.821 6.140 0.000 0.000 0.000 -0.0022 0.0017 0.0013 0.0000
H13 -1.448 -0.685 5.822 0.000 0.000 0.000 -0.0012 0.0005 0.0011 0.0000
H14 3.876 -2.397 0.469 0.000 0.000 0.000 -0.0558 0.0335 0.0178 0.0000
H15 -3.038 -1.296 0.748 0.000 0.000 0.000 0.0007 0.0014 0.0003 0.0000
H16 -5.521 0.281 -2.865 0.000 0.000 0.000 -0.0003 0.0004 -0.0003 0.0000
H17 0.869 1.972 -6.913 0.000 0.000 0.000 0.0004 -0.0003 0.0005 0.0000
H18 3.654 0.502 -3.461 0.000 0.000 0.000 0.0004 0.0003 0.0008 0.0000

Sum of the work: 0.0722 hartree. Energy above the relaxed shape: 0.0891 hartree

**C=C[C@H]1C[C@H]1/C=C/Cl**

atom x y z dx dy dz Fx Fy Fz work
C1 -0.230 3.373 3.929 0.158 -0.083 -0.032 -0.0140 0.0008 -0.0159 0.0009
C2 0.221 1.564 2.133 0.064 -0.082 -0.160 -0.0079 0.0263 0.1808 0.0158
C3 0.344 2.082 -0.278 0.097 0.038 0.178 0.0054 -0.0002 -0.1595 0.0139
C4 2.097 0.589 -2.064 -0.051 -0.010 -0.046 0.0806 -0.0721 0.1390 0.0049
C5 -0.364 -0.017 -2.054 0.232 0.020 0.199 -0.1703 -0.0324 -0.0918 0.0292
C6 -1.734 -2.525 -1.387 -0.071 -0.100 -0.120 0.0085 0.0965 0.0052 0.0054
C7 -0.372 -4.436 -1.000 -0.052 0.093 -0.029 0.0824 -0.1048 0.0143 0.0072
Cl8 -1.888 -7.379 0.203 -0.270 -0.098 -0.008 0.0236 0.0319 -0.0143 0.0047
H9 -0.841 5.235 3.443 -0.033 -0.130 0.084 0.0056 0.0131 -0.0191 0.0017
H10 -0.550 3.321 5.927 -0.127 0.250 -0.038 0.0080 -0.0265 0.0091 0.0040
H11 0.494 -0.255 2.956 -0.069 -0.006 -0.003 0.0056 -0.0169 -0.0084 0.0001
H12 -0.005 3.765 -1.291 0.170 -0.183 -0.222 -0.0107 0.0277 0.0170 0.0053
H13 2.889 1.427 -3.459 -0.164 -0.139 0.110 0.0539 0.0550 -0.0882 0.0131
H14 3.382 -0.650 -0.792 0.037 0.053 0.207 -0.0155 0.0198 -0.0303 0.0029
H15 -1.453 0.739 -4.065 0.079 0.076 -0.132 0.0274 -0.0165 0.0596 0.0035
H16 -3.542 -2.542 -0.575 0.107 -0.102 0.200 -0.0294 0.0081 -0.0048 0.0025
H17 1.839 -4.470 -1.317 0.182 0.223 0.116 -0.0534 -0.0098 0.0071 0.0055

Sum of the work: 0.1208 hartree. Energy above the relaxed shape: 0.1192 hartree